Calculated enthalpies of isomers (isolated molecules, 298.15 K)

C11H15NO2 (±1 kJ/mol):

isomer	relative enthalpy (kJ/mol)
COC/C=C(/O)Cc1ccc(N)cc1	17.3
COC/C=C(\O)Cc1ccc(N)cc1	0.0

C5H8N2O5 (±2 kJ/mol):

isomer	relative enthalpy (kJ/mol)
CC(=O)CNC(=O)OC[N+](=O)[O-]	334.7
NC(=O)COC(=O)OCC(N)=O	0.0
O=C(O)[C@H]1CN([N+](=O)[O-])CCO1	433.7

C11H22N2 (±2 kJ/mol):

isomer	relative enthalpy (kJ/mol)
CN(C)[C@]12CCCCC[C@@H]1CCN2	71.1
C1CCN[C@H]2CCCCN[C@@H]2CC1	70.9
CC[C@H]1NCC[C@H]2NCCC[C@]12C	1.9
CC(C)[C@H]1CCN[C@H]2CCCN[C@@H]21	0.0
CN(C)[C@]12CCCC[C@H]1CNCC2	59.8